## Computed bond lengths and angles (isolated molecules, atoms numbered as in the SMILES, hydrogens last)

### N/C=C/OCc1ccc([N+](=O)[O-])cc1

bond: length (Å)
- N1-C2: 1.411
- C2=C3: 1.336
- C3-O4: 1.371
- O4-C5: 1.408
- C5-C6: 1.510
- C6:C7: 1.393
- C7:C8: 1.388
- C8:C9: 1.386
- C9-N10: 1.468
- N10=O11: 1.222
- N10-O12: 1.222
- C9:C13: 1.386
- C13:C14: 1.388
- C14:C6: 1.394

angle: value (degrees)
- N1-C2-C3: 123.4
- C2-C3-O4: 127.4
- C3-O4-C5: 116.3
- O4-C5-C6: 113.8
- C5-C6-C7: 120.7
- C5-C6-C14: 119.7
- C7-C6-C14: 119.6
- C6-C7-C8: 120.5
- C7-C8-C9: 118.6
- C8-C9-N10: 118.9
- C8-C9-C13: 122.3
- N10-C9-C13: 118.8
- C9-N10-O11: 117.6
- C9-N10-O12: 117.6

### NC/C=C/OCc1ccc(N)cc1

bond: length (Å)
- N1-C2: 1.465
- C2-C3: 1.494
- C3=C4: 1.336
- C4-O5: 1.354
- O5-C6: 1.424
- C6-C7: 1.496
- C7:C8: 1.395
- C8:C9: 1.385
- C9:C10: 1.398
- C10-N11: 1.397
- C10:C12: 1.394
- C12:C13: 1.390
- C13:C7: 1.390

angle: value (degrees)
- N1-C2-C3: 109.9
- C2-C3-C4: 121.1
- C3-C4-O5: 128.2
- C4-O5-C6: 115.6
- O5-C6-C7: 108.7
- C6-C7-C8: 120.6
- C6-C7-C13: 121.1
- C8-C7-C13: 118.3
- C7-C8-C9: 121.0
- C8-C9-C10: 120.5
- C9-C10-N11: 120.4
- C9-C10-C12: 118.7
- N11-C10-C12: 120.9
- C10-C12-C13: 120.3

### NC/C=C\OCc1ccc(N)cc1

bond: length (Å)
- N1-C2: 1.468
- C2-C3: 1.500
- C3=C4: 1.332
- C4-O5: 1.369
- O5-C6: 1.433
- C6-C7: 1.499
- C7:C8: 1.391
- C8:C9: 1.390
- C9:C10: 1.395
- C10-N11: 1.395
- C10:C12: 1.399
- C12:C13: 1.385
- C13:C7: 1.395

angle: value (degrees)
- N1-C2-C3: 113.8
- C2-C3-C4: 124.6
- C3-C4-O5: 122.6
- C4-O5-C6: 112.4
- O5-C6-C7: 111.2
- C6-C7-C8: 121.6
- C6-C7-C13: 120.1
- C8-C7-C13: 118.2
- C7-C8-C9: 121.2
- C8-C9-C10: 120.3
- C9-C10-N11: 120.8
- C9-C10-C12: 118.7
- N11-C10-C12: 120.4
- C10-C12-C13: 120.4